Calculated bonds broken and formed (gas phase, 298.15 K, bond dissociation enthalpies in kcal/mol, from a machine-learned potential, ±0.6 kcal/mol)

NCC(Cc1ccc(N)cc1)C1CC1 + ClCl (chlorine) -> Cl (hydrogen chloride) + NCC(Cc1ccc(N)cc1Cl)C1CC1
Broken: H-C in NCC(Cc1ccc(N)cc1)C1CC1 112.8, Cl-Cl in ClCl (chlorine) 57.8
Formed: H-Cl in Cl (hydrogen chloride) 103.0, C-Cl in NCC(Cc1ccc(N)cc1Cl)C1CC1 97.8
ΔH = 170.6 - 200.8 = -30.2 kcal/mol